Enthalpies of isomers (calculated, gas phase, 298.15 K)

C13H16F4N2O (±0.013 eV):

| isomer | relative enthalpy (eV) |
| --- | --- |
| CC(C)c1cccc(N[C@@]2(F)CCO[C@H]2C(F)(F)F)n1 | 0.000 |
| CC(C)c1cccc(N[C@@]2(F)CCO[C@@H]2C(F)(F)F)n1 | 0.067 |

C7H10FNO4 (±0.01 eV):

| isomer | relative enthalpy (eV) |
| --- | --- |
| O=C(O)[C@@H]1CC[C@H](F)[C@@H]([N+](=O)[O-])C1 | 0.048 |
| O=C(O)[C@@H]1CC[C@H](F)[C@H]([N+](=O)[O-])C1 | 0.048 |
| O=C(O)[C@@H]1CC[C@@H](F)[C@H]([N+](=O)[O-])C1 | 0.025 |
| O=C(O)[C@@H]1CC[C@@H](F)[C@@H]([N+](=O)[O-])C1 | 0.000 |

C12H15NO2 (±0.011 eV):

| isomer | relative enthalpy (eV) |
| --- | --- |
| CC(C)[C@@H]1NC(=O)[C@@H]1Oc1ccccc1 | 0.015 |
| CC(C)[C@@H]1NC(=O)[C@H]1Oc1ccccc1 | 0.000 |

C5H9BO2S (±0.008 eV):

| isomer | relative enthalpy (eV) |
| --- | --- |
| C=C(/C=C\SC)B(O)O | 0.051 |
| C=C(/C=C/SC)B(O)O | 0.000 |

C5H10N2 (±0.007 eV):

| isomer | relative enthalpy (eV) |
| --- | --- |
| C1C[C@@H]2CN[C@@H]2N1 | 0.000 |
| C1C[C@@H]2CN[C@H]2N1 | 1.324 |

C6H4F3NO4 (±0.03 eV):

| isomer | relative enthalpy (eV) |
| --- | --- |
| N#CCC(=O)OC(=O)COC(F)(F)F | 0.000 |
| C=C/C=C(\OC(F)(F)F)C(=O)[N+](=O)[O-] | 3.935 |